Computed positions (Å), relaxed molecules. Atoms in the order of the SMILES, hydrogens last

NCC1=C[C@H]1C(=O)O

N1: at (1.304, 1.212, 1.279)
C2: at (-0.138, 1.154, 1.485)
C3: at (-0.861, 0.398, 0.433)
C4: at (-1.722, 0.259, -0.514)
C5: at (-0.753, -0.888, -0.356)
C6: at (0.360, -0.990, -1.334)
O7: at (0.902, -0.063, -1.884)
O8: at (0.728, -2.271, -1.545)
H9: at (1.702, 0.286, 1.370)
H10: at (1.500, 1.509, 0.331)
H11: at (-0.329, 0.695, 2.455)
H12: at (-0.534, 2.167, 1.525)
H13: at (-2.533, 0.609, -1.122)
H14: at (-1.076, -1.833, 0.065)
H15: at (1.449, -2.242, -2.186)

CCC[C@H](N=O)C(=O)OC

C4 [C@H]: H18, N5, C7 anticlockwise seen from C3

C1: at (0.517, 2.580, -1.348)
C2: at (0.601, 2.327, 0.151)
C3: at (0.855, 0.866, 0.512)
C4: at (-0.235, -0.080, 0.034)
N5: at (-1.499, 0.273, 0.756)
O6: at (-2.352, 0.720, 0.032)
C7: at (0.085, -1.523, 0.372)
O8: at (1.141, -1.927, 0.780)
O9: at (-0.980, -2.297, 0.135)
C10: at (-0.789, -3.686, 0.434)
H11: at (-0.360, 2.107, -1.790)
H12: at (1.401, 2.194, -1.858)
H13: at (0.451, 3.647, -1.558)
H14: at (1.413, 2.919, 0.574)
H15: at (-0.313, 2.676, 0.635)
H16: at (1.795, 0.526, 0.076)
H17: at (0.955, 0.754, 1.592)
H18: at (-0.426, -0.004, -1.038)
H19: at (-0.542, -3.811, 1.484)
H20: at (-1.733, -4.165, 0.200)
H21: at (0.014, -4.094, -0.174)

[SiH3]/C=C/c1cccc(-c2ccccc2)c1

C2=C3 E: Si1 and C4 on opposite sides

Si1: at (3.557, 2.843, -3.179)
C2: at (3.180, 1.511, -1.950)
C3: at (1.926, 1.250, -1.547)
C4: at (1.500, 0.223, -0.586)
C5: at (2.376, -0.721, -0.041)
C6: at (1.910, -1.670, 0.854)
C7: at (0.569, -1.697, 1.223)
C8: at (-0.327, -0.768, 0.694)
C9: at (-1.755, -0.787, 1.077)
C10: at (-2.454, 0.404, 1.288)
C11: at (-3.795, 0.385, 1.654)
C12: at (-4.460, -0.826, 1.812)
C13: at (-3.774, -2.018, 1.601)
C14: at (-2.433, -1.998, 1.238)
C15: at (0.156, 0.181, -0.211)
H16: at (4.232, 2.288, -4.371)
H17: at (4.449, 3.867, -2.597)
H18: at (2.287, 3.474, -3.586)
H19: at (3.993, 0.920, -1.538)
H20: at (1.114, 1.848, -1.952)
H21: at (3.420, -0.718, -0.323)
H22: at (2.595, -2.393, 1.275)
H23: at (0.220, -2.428, 1.939)
H24: at (-1.937, 1.349, 1.190)
H25: at (-4.317, 1.316, 1.823)
H26: at (-5.502, -0.841, 2.094)
H27: at (-4.285, -2.964, 1.713)
H28: at (-1.912, -2.927, 1.056)
H29: at (-0.533, 0.894, -0.649)

C[S@](=O)CC(=N)CO

C1: at (-0.632, -0.342, 2.159)
S2: at (0.900, 0.347, 1.545)
O3: at (0.576, 1.728, 1.077)
C4: at (1.075, -0.694, 0.063)
C5: at (-0.080, -0.559, -0.882)
N6: at (-0.958, -1.484, -0.894)
C7: at (-0.159, 0.695, -1.740)
O8: at (0.957, 1.538, -1.638)
H9: at (-1.412, -0.226, 1.412)
H10: at (-0.872, 0.214, 3.061)
H11: at (-0.480, -1.395, 2.391)
H12: at (1.166, -1.722, 0.410)
H13: at (2.004, -0.356, -0.395)
H14: at (-1.691, -1.268, -1.574)
H15: at (-0.242, 0.387, -2.782)
H16: at (-1.082, 1.218, -1.471)
H17: at (0.930, 1.918, -0.746)

C=C(/C=C/C#CC)CCO

C3=C4 E: C2 and C5 on opposite sides

C1: at (-2.494, 1.318, -0.570)
C2: at (-1.493, 0.423, -0.658)
C3: at (-0.170, 0.783, -0.159)
C4: at (0.919, -0.009, -0.196)
C5: at (2.190, 0.396, 0.299)
C6: at (3.281, 0.717, 0.710)
C7: at (4.591, 1.120, 1.208)
C8: at (-1.742, -0.957, -1.203)
C9: at (-1.960, -1.972, -0.083)
O10: at (-3.116, -1.679, 0.679)
H11: at (-3.483, 1.089, -0.941)
H12: at (-2.329, 2.298, -0.143)
H13: at (-0.071, 1.774, 0.268)
H14: at (0.857, -1.006, -0.614)
H15: at (5.335, 0.353, 1.003)
H16: at (4.559, 1.286, 2.284)
H17: at (4.914, 2.044, 0.732)
H18: at (-0.907, -1.283, -1.826)
H19: at (-2.635, -0.942, -1.827)
H20: at (-1.077, -2.022, 0.562)
H21: at (-2.125, -2.959, -0.509)
H22: at (-3.038, -0.771, 0.984)

C=C/C=C(\Cc1ccccc1)C(=O)[SiH3]

C3=C4 E: C2 and C12 on opposite sides

C1: at (-3.162, 0.738, 2.300)
C2: at (-2.470, 0.489, 1.180)
C3: at (-1.563, -0.635, 1.066)
C4: at (-0.800, -0.956, -0.001)
C5: at (-0.715, -0.169, -1.279)
C6: at (0.523, 0.700, -1.312)
C7: at (1.627, 0.341, -2.082)
C8: at (2.765, 1.140, -2.099)
C9: at (2.814, 2.305, -1.344)
C10: at (1.719, 2.667, -0.567)
C11: at (0.582, 1.868, -0.551)
C12: at (0.044, -2.173, 0.076)
O13: at (0.686, -2.544, -0.898)
Si14: at (0.182, -3.248, 1.667)
H15: at (-3.062, 0.104, 3.171)
H16: at (-3.838, 1.577, 2.369)
H17: at (-2.589, 1.144, 0.326)
H18: at (-1.514, -1.272, 1.945)
H19: at (-1.604, 0.449, -1.402)
H20: at (-0.677, -0.871, -2.112)
H21: at (1.594, -0.575, -2.655)
H22: at (3.614, 0.848, -2.703)
H23: at (3.700, 2.926, -1.358)
H24: at (1.749, 3.571, 0.025)
H25: at (-0.263, 2.152, 0.063)
H26: at (-1.122, -3.867, 1.981)
H27: at (1.185, -4.281, 1.376)
H28: at (0.597, -2.431, 2.824)

Nc1ccc([C@H](N)CO)cc1

C6 [C@H]: H16, N7, C8 anticlockwise seen from C5

N1: at (1.061, -3.603, 1.296)
C2: at (0.759, -2.347, 0.764)
C3: at (0.617, -2.171, -0.613)
C4: at (0.257, -0.933, -1.130)
C5: at (0.027, 0.162, -0.301)
C6: at (-0.381, 1.497, -0.875)
N7: at (0.469, 2.636, -0.505)
C8: at (-1.807, 1.864, -0.477)
O9: at (-2.191, 3.092, -1.054)
C10: at (0.168, -0.025, 1.075)
C11: at (0.527, -1.256, 1.603)
H12: at (1.559, -4.210, 0.667)
H13: at (1.506, -3.571, 2.199)
H14: at (0.788, -3.007, -1.279)
H15: at (0.154, -0.819, -2.202)
H16: at (-0.356, 1.431, -1.964)
H17: at (0.620, 2.641, 0.497)
H18: at (1.381, 2.542, -0.930)
H19: at (-2.501, 1.100, -0.822)
H20: at (-1.871, 1.906, 0.618)
H21: at (-1.407, 3.650, -0.992)
H22: at (-0.004, 0.800, 1.755)
H23: at (0.624, -1.377, 2.675)

O=C(OO)c1ccc(Cc2ccccc2)cc1

O1: at (-0.279, -5.151, -0.418)
C2: at (-0.860, -4.155, -0.053)
O3: at (-1.959, -4.221, 0.725)
O4: at (-2.279, -5.589, 1.015)
C5: at (-0.491, -2.762, -0.376)
C6: at (0.632, -2.558, -1.174)
C7: at (1.020, -1.266, -1.500)
C8: at (0.300, -0.165, -1.037)
C9: at (0.715, 1.238, -1.417)
C10: at (0.611, 2.220, -0.281)
C11: at (1.462, 2.112, 0.820)
C12: at (1.359, 2.996, 1.885)
C13: at (0.397, 4.003, 1.868)
C14: at (-0.456, 4.119, 0.778)
C15: at (-0.347, 3.232, -0.290)
C16: at (-0.821, -0.384, -0.234)
C17: at (-1.221, -1.671, 0.095)
H18: at (-1.556, -6.039, 0.527)
H19: at (1.189, -3.414, -1.526)
H20: at (1.894, -1.108, -2.117)
H21: at (1.740, 1.209, -1.791)
H22: at (0.091, 1.579, -2.246)
H23: at (2.206, 1.325, 0.842)
H24: at (2.026, 2.901, 2.731)
H25: at (0.315, 4.690, 2.697)
H26: at (-1.206, 4.897, 0.755)
H27: at (-1.012, 3.326, -1.139)
H28: at (-1.378, 0.463, 0.145)
H29: at (-2.091, -1.829, 0.716)